Calculated electron affinities of radicals (isolated molecules, 298.15 K, machine-learned potential, ±0.5 kcal/mol)

radical: anion | electron affinity (kcal/mol)
- CC(C)C1COC([S])C1: CC(C)C1COC([S-])C1 | 52.4